**Reaction energies (calculated, isolated molecules, 298.15 K, ±0.6 kcal/mol)**

reaction	type	reaction enthalpy (kcal/mol)	ΔG (kcal/mol)
NCC1CCOC1 + chlorine (ClCl) = NCC1COC(Cl)C1 + hydrogen chloride (Cl)	chlorination of a saturated carbon	-35.8	-35.7
NCC1CCOC1 + methane (C) = CC1CCOC1 + methylamine (CN)	exchange of groups with methane	4.7	1.9
NCC1CCOC1 + chlorine (ClCl) = NC(Cl)C1CCOC1 + hydrogen chloride (Cl)	chlorination of a saturated carbon	-36.2	-36.3
C1CC(C2CC2)CO1 + chlorine (ClCl) = ClC1OCCC1C1CC1 + hydrogen chloride (Cl)	chlorination of a saturated carbon	-36.0	-35.2
C1CC(C2CC2)CO1 + chlorine (ClCl) = ClC1(C2CCOC2)CC1 + hydrogen chloride (Cl)	chlorination of a saturated carbon	-29.7	-28.1
C1CC(C2CC2)CO1 + hydrogen ([H][H]) = CCCC1CCOC1	opening of the three-membered ring with hydrogen	-36.0	-28.3
C1CC(C2CC2)CO1 + hydrogen ([H][H]) = CC(C)C1CCOC1	opening of the three-membered ring with hydrogen	-37.7	-29.5
O=Cc1ncnc(O)n1 + chlorine (ClCl) = O=Cc1nc(O)nc(Cl)n1 + hydrogen chloride (Cl)	chlorination of the aromatic ring	-29.3	-28.8
O=Cc1ncnc(O)n1 + methane (C) = formaldehyde (C=O) + Cc1ncnc(O)n1	exchange of groups with methane	2.9	1.2
O=Cc1ncnc(O)n1 + hydrogen ([H][H]) = OCc1ncnc(O)n1	hydrogenation of the C=O bond	-24.2	-15.6
O=Cc1ncnc(O)n1 + water (O) = Oc1ncnc(C(O)O)n1	hydration of the carbonyl group	-10.5	0.9
O=Cc1ncnc(O)n1 + nitric acid (O[N+](=O)[O-]) = O=Cc1nc(O)nc([N+](=O)[O-])n1 + water (O)	nitration of the aromatic ring with nitric acid	-20.9	-19.6
O=Cc1ncnc(O)n1 + hydroxylamine (NO) = ON=Cc1ncnc(O)n1 + water (O)	oxime formation	-16.4	-14.1
O=Cc1ncnc(O)n1 + methanol (CO) = COC(O)c1ncnc(O)n1	addition of methanol to the carbonyl group	-15.7	-2.8
O=Cc1ncnc(O)n1 + hydrogen cyanide (C#N) = N#CC(O)c1ncnc(O)n1	addition of hydrogen cyanide to the carbonyl group	-16.3	-5.0
CN(C)CC#CCO + hydrogen ([H][H]) = CN(C)CC=CCO	hydrogenation of the C#C bond to C=C	-42.8	-32.0
CN(C)CC#CCO + methane (C) = CC#CCO + trimethylamine (CN(C)C)	exchange of groups with methane	2.3	0.7
CN(C)CC#CCO = CN(C)CC#CC=O + hydrogen ([H][H])	loss of hydrogen from the alcohol	17.6	8.9
CN(C)CC#CCO + chlorine (ClCl) = CN(C)CC#CC(O)Cl + hydrogen chloride (Cl)	chlorination of a saturated carbon	-31.1	-30.1
CN(C)CC#CCO + chlorine (ClCl) = CN(C)C(Cl)C#CCO + hydrogen chloride (Cl)	chlorination of a saturated carbon	-32.4	-31.8
CN(C)CC#CCO + methane (C) = hydroxymethylacetylene (C#CCO) + CCN(C)C	exchange of groups with methane	6.0	4.8
NC(=O)C=CB(O)O + hydrogen chloride (Cl) = NC(=O)CC(Cl)B(O)O	addition of hydrogen chloride to the C=C bond	-11.3	-0.5
NC(=O)C=CB(O)O + hydrogen chloride (Cl) = NC(=O)C(Cl)CB(O)O	addition of hydrogen chloride to the C=C bond	-10.5	0.3
NC(=O)C=CB(O)O + hydrogen bromide (Br) = NC(=O)CC(Br)B(O)O	addition of hydrogen bromide to the C=C bond	-13.6	-3.1
NC(=O)C=CB(O)O + water (O) = NC(=O)C(O)CB(O)O	addition of water to the C=C bond	-9.5	1.4
NC(=O)C=CB(O)O + water (O) = ammonia (N) + O=C(O)C=CB(O)O	hydrolysis of the C(=O)-N bond	2.5	2.8
NC(=O)C=CB(O)O + bromine (BrBr) = NC(=O)C(Br)C(Br)B(O)O	addition of bromine to the C=C bond	-23.3	-12.2
NC(=O)C=CB(O)O + methane (C) = CC=CB(O)O + formamide (NC=O)	exchange of groups with methane	12.2	8.9
NC(=O)C=CB(O)O + hydrogen ([H][H]) = NC(=O)CCB(O)O	hydrogenation of the C=C bond	-27.3	-18.7
FC(F)(F)C1COCO1 + methane (C) = CC1COCO1 + fluoroform (FC(F)F)	exchange of groups with methane	5.0	2.9
FC(F)(F)C1COCO1 + chlorine (ClCl) = FC(F)(F)C1COC(Cl)O1 + hydrogen chloride (Cl)	chlorination of a saturated carbon	-34.7	-34.1
FC(F)(F)C1COCO1 + chlorine (ClCl) = FC(F)(F)C1OCOC1Cl + hydrogen chloride (Cl)	chlorination of a saturated carbon	-31.0	-30.5
COCC(=O)N(C)C + methane (C) = CC(=O)N(C)C + dimethyl ether (COC)	exchange of groups with methane	3.0	1.3
COCC(=O)N(C)C + chlorine (ClCl) = COCC(=O)N(C)CCl + hydrogen chloride (Cl)	chlorination of a saturated carbon	-31.4	-30.3
COCC(=O)N(C)C + chlorine (ClCl) = COC(Cl)C(=O)N(C)C + hydrogen chloride (Cl)	chlorination of a saturated carbon	-31.7	-31.0
COCC(=O)N(C)C + water (O) = dimethylamine (CNC) + COCC(=O)O	hydrolysis of the C(=O)-N bond	6.8	6.0
COCC(=O)N(C)C + methane (C) = CCOC + N,N-dimethylformamide (CN(C)C=O)	exchange of groups with methane	3.2	1.5
CSc1cscc1SC + chlorine (ClCl) = CSc1csc(Cl)c1SC + hydrogen chloride (Cl)	chlorination of the aromatic ring	-25.0	-25.1
CSc1cscc1SC + hydrogen peroxide (OO) = CSc1cscc1S(C)=O + water (O)	oxidation of the sulfur atom with hydrogen peroxide	-50.6	-49.5
CSc1cscc1SC + nitric acid (O[N+](=O)[O-]) = CSc1csc([N+](=O)[O-])c1SC + water (O)	nitration of the aromatic ring with nitric acid	-22.3	-21.2
CSc1cscc1SC + chlorine (ClCl) = CSc1cscc1SCCl + hydrogen chloride (Cl)	chlorination of a saturated carbon	-27.8	-27.2
O=C(O)CN(O)C(=O)O + methylamine (CN) = CNC(=O)N(O)CC(=O)O + water (O)	condensation of the acid with methylamine	-10.2	-9.6
O=C(O)CN(O)C(=O)O + methanol (CO) = COC(=O)N(O)CC(=O)O + water (O)	esterification with methanol	-4.5	-3.6
O=C(O)CN(O)C(=O)O + methane (C) = acetic acid (CC(=O)O) + CN(O)C(=O)O	exchange of groups with methane	2.1	-1.2
O=C(O)CN(O)C(=O)O = CN(O)C(=O)O + carbon dioxide (O=C=O)	loss of carbon dioxide	-7.0	-18.2
O=C(O)CN(O)C(=O)O + chlorine (ClCl) = O=C(O)C(Cl)N(O)C(=O)O + hydrogen chloride (Cl)	chlorination of a saturated carbon	-21.1	-20.9
O=C(O)CN(O)C(=O)O + methanol (CO) = COC(=O)CN(O)C(=O)O + water (O)	esterification with methanol	-4.8	-3.8
O=C(O)CN(O)C(=O)O + methylamine (CN) = CNC(=O)CN(O)C(=O)O + water (O)	condensation of the acid with methylamine	-7.5	-6.1
O=C(O)CN(O)C(=O)O + water (O) = O=C(O)CNO + O=C(O)O	hydrolysis of the C(=O)-N bond	3.6	2.0
C=CCOC(=O)C(N)F + chlorine (ClCl) = C=CCOC(=O)C(N)(F)Cl + hydrogen chloride (Cl)	chlorination of a saturated carbon	-28.5	-27.4
C=CCOC(=O)C(N)F + chlorine (ClCl) = C=CC(Cl)OC(=O)C(N)F + hydrogen chloride (Cl)	chlorination of a saturated carbon	-28.1	-27.1
C=CCOC(=O)C(N)F + hydrogen chloride (Cl) = CC(Cl)COC(=O)C(N)F	addition of hydrogen chloride to the C=C bond	-17.8	-6.6
C=CCOC(=O)C(N)F + 1,3-butadiene (C=CC=C) = NC(F)C(=O)OCC1CC=CCC1	Diels-Alder reaction with 1,3-butadiene	-41.3	-26.2
C=CCOC(=O)C(N)F + methane (C) = ethylene (C=C) + CCOC(=O)C(N)F	exchange of groups with methane	3.1	2.3
C=CCOC(=O)C(N)F + water (O) = NC(F)C(=O)OCCCO	addition of water to the C=C bond	-9.8	1.8
C=CCOC(=O)C(N)F + methane (C) = propene (C=CC) + COC(=O)C(N)F	exchange of groups with methane	3.5	1.5
C=CCOC(=O)C(N)F + water (O) = allyl alcohol (C=CCO) + NC(F)C(=O)O	hydrolysis of the C(=O)-O bond	4.4	3.1
FC(F)c1csnn1 + chlorine (ClCl) = FC(F)c1nnsc1Cl + hydrogen chloride (Cl)	chlorination of the aromatic ring	-21.8	-21.2
FC(F)c1csnn1 + chlorine (ClCl) = FC(F)(Cl)c1csnn1 + hydrogen chloride (Cl)	chlorination of a saturated carbon	-27.5	-26.6
FC(F)c1csnn1 + methane (C) = Cc1csnn1 + FCF	exchange of groups with methane	2.4	0.4
FC(F)c1csnn1 + nitric acid (O[N+](=O)[O-]) = O=[N+]([O-])c1snnc1C(F)F + water (O)	nitration of the aromatic ring with nitric acid	-14.9	-13.3
NC(=O)c1cocc1O + nitric acid (O[N+](=O)[O-]) = NC(=O)c1c(O)coc1[N+](=O)[O-] + water (O)	nitration of the aromatic ring with nitric acid	-26.8	-24.1
NC(=O)c1cocc1O + methane (C) = Cc1cocc1O + formamide (NC=O)	exchange of groups with methane	13.6	11.0
NC(=O)c1cocc1O + chlorine (ClCl) = NC(=O)c1coc(Cl)c1O + hydrogen chloride (Cl)	chlorination of the aromatic ring	-25.4	-25.0
NC(=O)c1cocc1O + nitric acid (O[N+](=O)[O-]) = NC(=O)c1coc([N+](=O)[O-])c1O + water (O)	nitration of the aromatic ring with nitric acid	-28.1	-25.9
NC(=O)c1cocc1O + chlorine (ClCl) = NC(=O)c1c(O)coc1Cl + hydrogen chloride (Cl)	chlorination of the aromatic ring	-28.2	-26.9
NC(=O)c1cocc1O + water (O) = ammonia (N) + O=C(O)c1cocc1O	hydrolysis of the C(=O)-N bond	1.3	2.2